**Calculated conformers of C(#Cc1cnccc1/C=C/[C@@H]1CCCN1)c1ccccc1 (isolated molecules, atoms numbered as in the SMILES, hydrogens last, machine-learned potential, ±0.004 eV)**

conformer  shape                                   energy above the lowest (eV)
1          C7-C8-C9-C10 -16°; C9-C10-C11-C12 111°  0.000
2          C7-C8-C9-C10 14°; C9-C10-C11-C12 109°   0.007
3          C7-C8-C9-C10 12°; C9-C10-C11-C12 -120°  0.013
4          C7-C8-C9-C10 20°; C9-C10-C11-C12 130°   0.026
5          C7-C8-C9-C10 18°; C9-C10-C11-C12 -12°   0.037